## Enthalpies of isomers, computed (isolated molecules, 298.15 K)

### C14H19NO3 (±3 kJ/mol)

isomer	ΔH relative to the lowest isomer listed (kJ/mol)
O=[N+]([O-])c1ccc([C@H]2CC[C@H](CCO)CC2)cc1	343.9
C=C[C@@H](OC(=O)Cc1ccc(OC)cc1)N(C)C	219.3
COC(=O)[C@@H](NC(=O)c1ccccc1)C(C)(C)C	25.0
CC(=O)NC[C@@H](C)OC(=O)CCc1ccccc1	0.0

### C9H15OPS (±0.9 kJ/mol)

isomer	ΔH relative to the lowest isomer listed (kJ/mol)
C=C[C@@H](S/C=C\C(C)=O)P(C)C	7.5
C=C[C@@H](S/C=C/C(C)=O)P(C)C	0.0

### C6H12S2 (±1.5 kJ/mol)

isomer	ΔH relative to the lowest isomer listed (kJ/mol)
C1CCSCSCC1	56.3
CSC[C@@H]1CCCS1	24.7
C[C@@]1(S)CCCCS1	0.0
CSSCC1CCC1	92.0
C=C(C)CSSCC	53.8
CS[C@@H]1CCCSC1	16.4

### C14H15FO (±3 kJ/mol)

isomer	ΔH relative to the lowest isomer listed (kJ/mol)
C=C/C=C(/C(=O)C(C)C)c1ccc(F)cc1	61.1
CC(=O)C[C@@H]1CCC=C1c1ccc(F)cc1	0.0
C=C[C@@H](C=O)C[C@H](C=C)c1ccc(F)cc1	120.4
COC/C=C/C=C/C=C/c1ccc(F)cc1	156.3

### C11H18OS (±1 kJ/mol)

isomer	ΔH relative to the lowest isomer listed (kJ/mol)
C1CC[C@@H]2S[C@@H]3CCO[C@H]3C[C@H]2C1	2.5
C1CC[C@@H]2S[C@@H]3CCO[C@@H]3C[C@@H]2C1	9.0
C1CC[C@@H]2S[C@@H]3CCO[C@@H]3C[C@H]2C1	0.0
C1CC[C@@H]2S[C@H]3CCO[C@@H]3C[C@H]2C1	44.6

### C8H13NO2 (±0.9 kJ/mol)

isomer	ΔH relative to the lowest isomer listed (kJ/mol)
C=CCOC/C=C\NC(C)=O	0.0
C=CCOC/C=C/NC(C)=O	9.8

### C4H5N3O2 (±0.8 kJ/mol)

isomer	ΔH relative to the lowest isomer listed (kJ/mol)
O/N=C\c1cc(O)[nH]n1	2.0
O/N=C/c1cc(O)[nH]n1	0.0

### C7H8ClF4N3O3SSi (±1.3 kJ/mol)

isomer	ΔH relative to the lowest isomer listed (kJ/mol)
C[Si@@](CN(O)C(=O)O)(c1nsnc1F)[C@H](Cl)C(F)(F)F	3.3
C[Si@@](CN(O)C(=O)O)(c1nsnc1F)[C@@H](Cl)C(F)(F)F	0.0